Computed bond lengths and angles (isolated molecules, atoms numbered as in the SMILES, hydrogens last)

CSC(=O)N1CCCC[C@H]2[C@H](OC(=O)[C@H]3CCN3)[C@@H](Cl)N[C@H]21

bond,length (Å)
C1-S2,1.798
S2-C3,1.799
C3=O4,1.215
C3-N5,1.359
N5-C6,1.460
C6-C7,1.525
C7-C8,1.529
C8-C9,1.531
C9-C10,1.531
C10-C11,1.525
C11-O12,1.441
O12-C13,1.353
C13=O14,1.200
C13-C15,1.504
C15-C16,1.542
C16-C17,1.540
C17-N18,1.481
C11-C19,1.528
C19-Cl20,1.831
C19-N21,1.416
N21-C22,1.458
C22-N5,1.444
C22-C10,1.540
N18-C15,1.467

angle,value (degrees)
C1-S2-C3,97.1
S2-C3-O4,120.7
S2-C3-N5,116.2
O4-C3-N5,123.1
C3-N5-C6,117.6
C3-N5-C22,123.4
C6-N5-C22,118.5
N5-C6-C7,112.9
C6-C7-C8,112.9
C7-C8-C9,113.8
C8-C9-C10,113.1
C9-C10-C11,112.3
C9-C10-C22,117.1
C11-C10-C22,100.8

CSC(=O)N1CCCC[C@H]2[C@H](OC(=O)[C@@H]3CCN3)[C@H](Cl)N[C@H]21

bond,length (Å)
C1-S2,1.797
S2-C3,1.792
C3=O4,1.216
C3-N5,1.363
N5-C6,1.456
C6-C7,1.523
C7-C8,1.524
C8-C9,1.529
C9-C10,1.528
C10-C11,1.522
C11-O12,1.421
O12-C13,1.346
C13=O14,1.206
C13-C15,1.507
C15-C16,1.549
C16-C17,1.540
C17-N18,1.486
C11-C19,1.526
C19-Cl20,1.845
C19-N21,1.408
N21-C22,1.462
C22-N5,1.450
C22-C10,1.549
N18-C15,1.467

angle,value (degrees)
C1-S2-C3,97.2
S2-C3-O4,120.8
S2-C3-N5,114.7
O4-C3-N5,124.4
C3-N5-C6,123.0
C3-N5-C22,118.0
C6-N5-C22,119.0
N5-C6-C7,112.9
C6-C7-C8,114.0
C7-C8-C9,115.2
C8-C9-C10,117.4
C9-C10-C11,115.9
C9-C10-C22,117.3
C11-C10-C22,103.9

CSC(=O)N1CCCC[C@H]2[C@@H](OC(=O)[C@H]3CCN3)[C@H](Cl)N[C@@H]21

bond,length (Å)
C1-S2,1.797
S2-C3,1.787
C3=O4,1.220
C3-N5,1.358
N5-C6,1.453
C6-C7,1.530
C7-C8,1.527
C8-C9,1.527
C9-C10,1.522
C10-C11,1.523
C11-O12,1.441
O12-C13,1.351
C13=O14,1.203
C13-C15,1.511
C15-C16,1.551
C16-C17,1.540
C17-N18,1.482
C11-C19,1.526
C19-Cl20,1.836
C19-N21,1.417
N21-C22,1.456
C22-N5,1.453
C22-C10,1.524
N18-C15,1.469

angle,value (degrees)
C1-S2-C3,97.3
S2-C3-O4,121.3
S2-C3-N5,116.4
O4-C3-N5,122.3
C3-N5-C6,123.8
C3-N5-C22,114.1
C6-N5-C22,121.7
N5-C6-C7,113.6
C6-C7-C8,115.0
C7-C8-C9,115.8
C8-C9-C10,112.0
C9-C10-C11,117.4
C9-C10-C22,114.9
C11-C10-C22,100.1